Conformers (calculated, isolated molecules, atoms numbered as in the SMILES, hydrogens last, from a machine-learned potential, ±0.4 kJ/mol)

O=C(c1nncnc1NO)N1COCC[C@H]2[C@@H]1N2/C=N/O

conformer: shape | ΔE (kJ/mol)
- 1: O1-C2-C3-N4 -153°; N7-C8-N9-O10 8°; C8-N9-O10-H24 -6°; O1-C2-N11-C12 8°; C17-N18-C19-N20 -106°; hydrogen bond N9-H···O1 1.98 Å; hydrogen bond O10-H···N7 1.98 Å | 0.0
- 2: O1-C2-C3-N4 -155°; N7-C8-N9-O10 8°; C8-N9-O10-H24 -5°; O1-C2-N11-C12 4°; C17-N18-C19-N20 -106°; hydrogen bond N9-H···O1 1.96 Å; hydrogen bond O10-H···N7 1.98 Å | 7.8
- 3: O1-C2-C3-N4 -164°; N7-C8-N9-O10 8°; C8-N9-O10-H24 -5°; O1-C2-N11-C12 -159°; C17-N18-C19-N20 -105°; hydrogen bond N9-H···O1 1.93 Å; hydrogen bond O10-H···N7 1.97 Å | 14.4
- 4: O1-C2-C3-N4 -159°; N7-C8-N9-O10 7°; C8-N9-O10-H24 -5°; O1-C2-N11-C12 -168°; C17-N18-C19-N20 -104°; hydrogen bond N9-H···O1 1.94 Å; hydrogen bond O10-H···N7 1.98 Å | 15.3
- 5: O1-C2-C3-N4 -140°; N7-C8-N9-O10 -154°; C8-N9-O10-H24 -78°; O1-C2-N11-C12 -172°; C17-N18-C19-N20 -104°; hydrogen bond O10-H···O1 1.80 Å | 25.8

O=C(c1nncnc1NO)N1COCC[C@H]2[C@@H]1N2/C=N\O

- 1: O1-C2-C3-N4 -149°; N7-C8-N9-O10 9°; C8-N9-O10-H24 -5°; O1-C2-N11-C12 13°; C17-N18-C19-N20 62°; hydrogen bond N9-H···O1 1.96 Å; hydrogen bond O10-H···N7 1.98 Å | 0.0
- 2: O1-C2-C3-N4 -156°; N7-C8-N9-O10 8°; C8-N9-O10-H24 -6°; O1-C2-N11-C12 4°; C17-N18-C19-N20 -133°; hydrogen bond N9-H···O1 1.95 Å; hydrogen bond O10-H···N7 1.98 Å | 0.5
- 3: O1-C2-C3-N4 150°; N7-C8-N9-O10 -8°; C8-N9-O10-H24 5°; O1-C2-N11-C12 4°; C17-N18-C19-N20 63°; hydrogen bond N9-H···O1 1.95 Å; hydrogen bond O10-H···N7 1.96 Å | 6.4
- 4: O1-C2-C3-N4 116°; N7-C8-N9-O10 149°; C8-N9-O10-H24 101°; O1-C2-N11-C12 -173°; C17-N18-C19-N20 -132°; hydrogen bond O10-H···O1 2.27 Å | 14.5
- 5: O1-C2-C3-N4 -160°; N7-C8-N9-O10 7°; C8-N9-O10-H24 -5°; O1-C2-N11-C12 -165°; C17-N18-C19-N20 138°; hydrogen bond N9-H···O1 1.94 Å; hydrogen bond O10-H···N7 1.98 Å | 19.4

O=C(c1nnco1)c1nc(CCc2nnon2)no1

- 1: O1-C2-C3-N4 163°; O1-C2-C8-N9 156°; N9-C10-C11-C12 59°; C10-C11-C12-C13 63°; C11-C12-C13-N14 -70° | 0.0
- 2: O1-C2-C3-N4 -159°; O1-C2-C8-N9 -150°; N9-C10-C11-C12 -58°; C10-C11-C12-C13 175°; C11-C12-C13-N14 -61° | 0.4
- 3: O1-C2-C3-N4 24°; O1-C2-C8-N9 -157°; N9-C10-C11-C12 -66°; C10-C11-C12-C13 62°; C11-C12-C13-N14 -106° | 1.7
- 4: O1-C2-C3-N4 160°; O1-C2-C8-N9 152°; N9-C10-C11-C12 -177°; C10-C11-C12-C13 178°; C11-C12-C13-N14 -59° | 2.2
- 5: O1-C2-C3-N4 -176°; O1-C2-C8-N9 3°; N9-C10-C11-C12 -64°; C10-C11-C12-C13 -64°; C11-C12-C13-N14 -72° | 3.9

O=C(c1nnn[nH]1)[C@H](/C=N/O)/N=N/c1ccccc1

- 1: O1-C2-C3-N4 -172°; O1-C2-C8-C9 9°; C2-C8-C9-N10 123°; C9-N10-O11-H23 180°; C2-C8-N12-N13 15° | 0.0
- 2: O1-C2-C3-N4 170°; O1-C2-C8-C9 110°; C2-C8-C9-N10 -12°; C9-N10-O11-H23 -179°; C2-C8-N12-N13 -123° | 3.8
- 3: O1-C2-C3-N4 170°; O1-C2-C8-C9 107°; C2-C8-C9-N10 -8°; C9-N10-O11-H23 -179°; C2-C8-N12-N13 -130° | 3.9
- 4: O1-C2-C3-N4 -174°; O1-C2-C8-C9 15°; C2-C8-C9-N10 125°; C9-N10-O11-H23 -180°; C2-C8-N12-N13 -124° | 5.5
- 5: O1-C2-C3-N4 179°; O1-C2-C8-C9 -114°; C2-C8-C9-N10 13°; C9-N10-O11-H23 177°; C2-C8-N12-N13 -126° | 8.9

O=C(c1nnn[nH]1)[C@H](/C=N/O)c1ncon1

- 1: O1-C2-C3-N4 170°; O1-C2-C8-C9 103°; C2-C8-C9-N10 -4°; C9-N10-O11-H20 179°; C2-C8-C12-N13 -68° | 0.0
- 2: O1-C2-C3-N4 -173°; O1-C2-C8-C9 9°; C2-C8-C9-N10 120°; C9-N10-O11-H20 -180°; C2-C8-C12-N13 -157° | 1.2
- 3: O1-C2-C3-N4 176°; O1-C2-C8-C9 -113°; C2-C8-C9-N10 103°; C9-N10-O11-H20 -179°; C2-C8-C12-N13 -33° | 1.7
- 4: O1-C2-C3-N4 -174°; O1-C2-C8-C9 -1°; C2-C8-C9-N10 120°; C9-N10-O11-H20 -180°; C2-C8-C12-N13 37° | 2.5
- 5: O1-C2-C3-N4 -177°; O1-C2-C8-C9 -107°; C2-C8-C9-N10 11°; C9-N10-O11-H20 178°; C2-C8-C12-N13 -39° | 2.7

O=C(c1nnn[nH]1)[C@H]1CC[C@H]2NCCC[C@H]21

- 1: O1-C2-C3-N4 179°; O1-C2-C8-C9 -12°; C10 on C11 axial; C8 on C16 equatorial | 0.0
- 2: O1-C2-C3-N4 176°; O1-C2-C8-C9 -24°; C10 on C11 equatorial; C8 on C16 axial | 2.8
- 3: O1-C2-C3-N4 -174°; O1-C2-C8-C9 -123°; C10 on C11 axial; C8 on C16 equatorial | 10.3
- 4: O1-C2-C3-N4 179°; O1-C2-C8-C9 142°; C10 on C11 axial; C8 on C16 equatorial | 13.1
- 5: O1-C2-C3-N4 178°; O1-C2-C8-C9 -21° | 16.9